## Tautomers, calculated (isolated molecules, 298.15 K, ±1.5 kJ/mol)

tautomer A	tautomer B	ΔH (A to B) (kJ/mol)	ΔG (A to B) (kJ/mol)
C=C(O)OCOC=O	CC(=O)OCOC=O	-106.3	-113.0
C=C(O)BCCOC	COCCBC(C)=O	-23.6	-24.4
CCC(O)C=[N+]([O-])O	CCC(O)C[N+](=O)[O-]	-52.3	-52.4
CC(C)C1=C(O)OC1	CC(C)C1COC1=O	-138.9	-134.8